## Computed bond dissociation enthalpies (gas phase, 298.15 K, from a machine-learned potential, ±1.8 kJ/mol)

### O=S(=O)(O)CCCO

bond	radicals formed	bond dissociation enthalpy (kJ/mol)
O-H	[O]S(=O)(=O)CCCO + hydrogen atom ([H])	473
O-H	[O]CCCS(=O)(=O)O + hydrogen atom ([H])	457
C-H	O=S(=O)(O)[CH]CCO + hydrogen atom ([H])	419
C-O	[CH2]CCS(=O)(=O)O + hydroxyl radical ([OH])	417
C-H	O=S(=O)(O)C[CH]CO + hydrogen atom ([H])	415
C-C	[CH2]S(=O)(=O)O + [CH2]CO	413
C-H	O=S(=O)(O)CC[CH]O + hydrogen atom ([H])	402
O-S	O=[S](=O)CCCO + hydroxyl radical ([OH])	392
C-C	[CH2]CS(=O)(=O)O + [CH2]O	386
C-S	O=[S](=O)O + [CH2]CCO	354

### O=S(=O)(O)CCCl

bond	radicals formed	bond dissociation enthalpy (kJ/mol)
O-H	[O]S(=O)(=O)CCCl + hydrogen atom ([H])	458
C-H	O=S(=O)(O)[CH]CCl + hydrogen atom ([H])	422
C-H	O=S(=O)(O)C[CH]Cl + hydrogen atom ([H])	408
C-C	[CH2]S(=O)(=O)O + [CH2]Cl	380
O-S	O=[S](=O)CCCl + hydroxyl radical ([OH])	379
C-Cl	[CH2]CS(=O)(=O)O + chlorine atom ([Cl])	350
C-S	O=[S](=O)O + [CH2]CCl	324

### O=S(=O)(O)CCO

bond	radicals formed	bond dissociation enthalpy (kJ/mol)
O-H	[O]S(=O)(=O)CCO + hydrogen atom ([H])	462
O-H	[O]CCS(=O)(=O)O + hydrogen atom ([H])	449
C-H	O=S(=O)(O)[CH]CO + hydrogen atom ([H])	426
C-O	[CH2]CS(=O)(=O)O + hydroxyl radical ([OH])	405
C-H	O=S(=O)(O)C[CH]O + hydrogen atom ([H])	400
C-C	[CH2]S(=O)(=O)O + [CH2]O	387
O-S	O=[S](=O)CCO + hydroxyl radical ([OH])	382
C-S	O=[S](=O)O + [CH2]CO	341

### O=S(=O)(O)CCl

bond	radicals formed	bond dissociation enthalpy (kJ/mol)
O-H	[O]S(=O)(=O)CCl + hydrogen atom ([H])	460
C-H	O=S(=O)(O)[CH]Cl + hydrogen atom ([H])	412
O-S	O=[S](=O)CCl + hydroxyl radical ([OH])	381
C-Cl	[CH2]S(=O)(=O)O + chlorine atom ([Cl])	343
C-S	O=[S](=O)O + [CH2]Cl	300

### O=S(=O)(O)CF

bond	radicals formed	bond dissociation enthalpy (kJ/mol)
O-H	[O]S(=O)(=O)CF + hydrogen atom ([H])	460
C-F	[CH2]S(=O)(=O)O + fluorine atom ([F])	455
C-H	O=S(=O)(O)[CH]F + hydrogen atom ([H])	424
O-S	O=[S](=O)CF + hydroxyl radical ([OH])	380
C-S	O=[S](=O)O + [CH2]F	309

### O=S(=O)(O)CO

bond	radicals formed	bond dissociation enthalpy (kJ/mol)
O-H	[O]S(=O)(=O)CO + hydrogen atom ([H])	461
O-H	[O]CS(=O)(=O)O + hydrogen atom ([H])	456
C-O	[CH2]S(=O)(=O)O + hydroxyl radical ([OH])	403
C-H	O=S(=O)(O)[CH]O + hydrogen atom ([H])	395
O-S	O=[S](=O)CO + hydroxyl radical ([OH])	373
C-S	O=[S](=O)O + [CH2]O	312